Computed geometry and vibrations (isolated molecules, Å, at the energy minimum)

OB(O)/N=C\C=C\Cl, C3H5BClNO2

Harmonic vibrations (cm^-1): 34, 70, 121, 152, 201, 313, 368, 431, 494, 521, 564, 599, 712, 797, 817, 877, 961, 981, 1017, 1036, 1139, 1242, 1316, 1351, 1424, 1451, 1646, 1731, 3058, 3191, 3204, 3864, 3888
Zero-point energy: 236.7 kJ/mol
Entropy at 298.15 K (vibrations below 60 cm^-1 counted as 60): 392.3 J/(mol K)
Rotational constants (GHz): 3.984, 0.625, 0.592

13
C3H5BClNO2
H 1.63 1.09 0.98
H -0.85 -0.84 -2.97
H 1.25 -2.57 -1.04
B 0.43 -0.87 -1.52
O -0.44 -0.23 -2.34
N 1.26 -0.11 -0.62
C -0.73 1.29 2.05
C -0.48 0.61 0.93
H 0.04 1.79 2.61
O 0.56 -2.23 -1.61
H -1.27 0.12 0.38
C 0.89 0.53 0.41
Cl -2.30 1.44 2.72

OB(O)/N=C/C=C\OC(F)(F)F, C4H5BF3NO3

Harmonic vibrations (cm^-1): 17, 18, 56, 80, 136, 144, 164, 212, 328, 396, 430, 445, 465, 526, 539, 581, 594, 625, 636, 701, 744, 786, 876, 909, 950, 1005, 1030, 1036, 1065, 1178, 1218, 1245, 1274, 1322, 1365, 1394, 1442, 1457, 1686, 1712, 3057, 3212, 3230, 3868, 3878
Zero-point energy: 287.3 kJ/mol
Entropy at 298.15 K (vibrations below 60 cm^-1 counted as 60): 460.2 J/(mol K)
Rotational constants (GHz): 2.381, 0.306, 0.289

17
C4H5BF3NO3
F -1.20 -1.01 -3.75
C 1.05 -0.57 -0.49
F -2.96 -1.11 -2.50
H 0.72 -1.75 -2.24
N 1.28 0.76 1.46
H 2.11 -0.79 -0.47
H -0.55 0.51 0.51
C 0.52 0.29 0.55
C -1.69 -1.43 -2.58
O -0.26 2.54 2.15
F -1.58 -2.76 -2.57
O 1.19 1.61 3.75
B 0.72 1.65 2.47
O -1.04 -0.87 -1.54
C 0.31 -1.11 -1.47
H -0.52 3.08 2.90
H 1.90 0.97 3.83